Deprotonation enthalpies, calculated (gas phase, 298.15 K, from a machine-learned potential, ±2 kJ/mol)

**CC(=O)C1C(=O)NC(=O)C1C**

ion formed: atom; deprotonation enthalpy (kJ/mol)
CC(=O)[C-]1C(=O)NC(=O)C1C: C; 1388
CC(=O)C1C(=O)[N-]C(=O)C1C: N; 1406
CC(=O)C1C(=O)NC(=O)[C-]1C: C; 1471
[CH2-]C(=O)C1C(=O)NC(=O)C1C: C; 1479

**CC(=O)C1C(=O)NC(=O)C1C1CCC1**

CC(=O)[C-]1C(=O)NC(=O)C1C1CCC1: C; 1386
CC(=O)C1C(=O)[N-]C(=O)C1C1CCC1: N; 1405
CC(=O)C1C(=O)NC(=O)[C-]1C1CCC1: C; 1463
[CH2-]C(=O)C1C(=O)NC(=O)C1C1CCC1: C; 1478

**CC(=O)C1C(=O)NC(=O)C1S**

CC(=O)[C-]1C(=O)NC(=O)C1S: C; 1360
CC(=O)C1C(=O)[N-]C(=O)C1S: N; 1377
CC(=O)C1C(=O)NC(=O)C1[S-]: S; 1394
CC(=O)C1C(=O)NC(=O)[C-]1S: C; 1440
[CH2-]C(=O)C1C(=O)NC(=O)C1S: C; 1456

**CC(=O)C1C(=O)NC(=O)C1c1ccc(Cl)cc1**

CC(=O)[C-]1C(=O)NC(=O)C1c1ccc(Cl)cc1: C; 1367
CC(=O)C1C(=O)[N-]C(=O)C1c1ccc(Cl)cc1: N; 1381
CC(=O)C1C(=O)NC(=O)[C-]1c1ccc(Cl)cc1: C; 1387
[CH2-]C(=O)C1C(=O)NC(=O)C1c1ccc(Cl)cc1: C; 1457